**Bond dissociation enthalpy by substituent (calculated, isolated molecules, 298.15 K, ±0.5 kcal/mol)**

substituent	molecule	product	bond dissociation enthalpy (kcal/mol)
4-chlorophenyl	O=C(O)CC(Cl)CCc1ccc(Cl)cc1	[CH2]C(Cl)CC(=O)O + [CH2]c1ccc(Cl)cc1	78.6
cyano	N#CCCC(Cl)CC(=O)O	[CH2]C#N + [CH2]C(Cl)CC(=O)O	83.3
formyl	O=CCCC(Cl)CC(=O)O	[CH2]C=O + [CH2]C(Cl)CC(=O)O	83.6
acetyl	CC(=O)CCC(Cl)CC(=O)O	[CH2]C(C)=O + [CH2]C(Cl)CC(=O)O	85.3
2-oxopropyl	CC(=O)CCCC(Cl)CC(=O)O	[CH2]CC(C)=O + [CH2]C(Cl)CC(=O)O	89.6
H	CCC(Cl)CC(=O)O	[CH3] + [CH2]C(Cl)CC(=O)O	90.4
benzyl	O=C(O)CC(Cl)CCCc1ccccc1	[CH2]C(Cl)CC(=O)O + [CH2]Cc1ccccc1	90.8
trifluoromethyl	O=C(O)CC(Cl)CCC(F)(F)F	[CH2]C(Cl)CC(=O)O + [CH2]C(F)(F)F	93.3

substituent	molecule	product	bond dissociation enthalpy (kcal/mol)
tert-butyl	COc1cccc(C(C)(C)C)c1	COc1[c]c(C(C)(C)C)ccc1 + [H]	111.2
dimethylamino	COc1cccc(N(C)C)c1	COc1[c]c(N(C)C)ccc1 + [H]	111.4
isopropyl	COc1cccc(C(C)C)c1	COc1[c]c(C(C)C)ccc1 + [H]	111.9
carbamoyl	COc1cccc(C(N)=O)c1	COc1[c]c(C(N)=O)ccc1 + [H]	111.9
vinyl	C=Cc1cccc(OC)c1	C=Cc1[c]c(OC)ccc1 + [H]	112.2
methylthio	COc1cccc(SC)c1	COc1[c]c(SC)ccc1 + [H]	112.3
ethyl	CCc1cccc(OC)c1	CCc1[c]c(OC)ccc1 + [H]	112.4
phenyl	COc1cccc(-c2ccccc2)c1	COc1[c]c(-c2ccccc2)ccc1 + [H]	112.5
methyl	COc1cccc(C)c1	COc1[c]c(C)ccc1 + [H]	112.5
H	COc1ccccc1	COc1[c]cccc1 + [H]	112.5
acetamido	COc1cccc(NC(C)=O)c1	COc1[c]c(NC(C)=O)ccc1 + [H]	112.6
acetyl	COc1cccc(C(C)=O)c1	COc1[c]c(C(C)=O)ccc1 + [H]	112.7
aminomethyl	COc1cccc(CN)c1	COc1[c]c(CN)ccc1 + [H]	112.7
acetoxy	COc1cccc(OC(C)=O)c1	COc1[c]c(OC(C)=O)ccc1 + [H]	112.8
cyclopropyl	COc1cccc(C2CC2)c1	COc1[c]c(C2CC2)ccc1 + [H]	112.8
mercapto	COc1cccc(S)c1	COc1[c]c(S)ccc1 + [H]	112.9
benzyl	COc1cccc(Cc2ccccc2)c1	COc1[c]c(Cc2ccccc2)ccc1 + [H]	112.9
methoxy	COc1cccc(OC)c1	COc1[c]c(OC)ccc1 + [H]	113.2
hydroxymethyl	COc1cccc(CO)c1	COc1[c]c(CO)ccc1 + [H]	113.3
amino	COc1cccc(N)c1	COc1[c]c(N)ccc1 + [H]	113.6
bromo	COc1cccc(Br)c1	COc1[c]c(Br)ccc1 + [H]	113.9
ethynyl	C#Cc1cccc(OC)c1	C#Cc1[c]c(OC)ccc1 + [H]	113.9
methoxycarbonyl	COC(=O)c1cccc(OC)c1	COC(=O)c1[c]c(OC)ccc1 + [H]	113.9
hydroxy	COc1cccc(O)c1	COc1[c]c(O)ccc1 + [H]	114.0
carboxy	COc1cccc(C(=O)O)c1	COc1[c]c(C(=O)O)ccc1 + [H]	114.1
trifluoromethyl	COc1cccc(C(F)(F)F)c1	COc1[c]c(C(F)(F)F)ccc1 + [H]	114.1
formyl	COc1cccc(C=O)c1	COc1[c]c(C=O)ccc1 + [H]	114.4
chloro	COc1cccc(Cl)c1	COc1[c]c(Cl)ccc1 + [H]	114.4
cyano	COc1cccc(C#N)c1	COc1[c]c(C#N)ccc1 + [H]	114.5
methylsulfonyl	COc1cccc(S(C)(=O)=O)c1	COc1[c]c(S(C)(=O)=O)ccc1 + [H]	114.5
fluoro	COc1cccc(F)c1	COc1[c]c(F)ccc1 + [H]	115.4
nitro	COc1cccc([N+](=O)[O-])c1	COc1[c]c([N+](=O)[O-])ccc1 + [H]	115.6

substituent	molecule	product	bond dissociation enthalpy (kcal/mol)
phosphonooxy	O=P(O)(O)OCCCCBr	O=P(O)(O)OCC[CH]CBr + [H]	94.2
hydroxy	OCCCCBr	OCC[CH]CBr + [H]	95.3
acetyl	CC(=O)CCCCBr	CC(=O)CC[CH]CBr + [H]	95.6
benzyl	BrCCCCCc1ccccc1	BrC[CH]CCCc1ccccc1 + [H]	95.7
acetamido	CC(=O)NCCCCBr	CC(=O)NCC[CH]CBr + [H]	95.7
cyclopropyl	BrCCCCC1CC1	BrC[CH]CCC1CC1 + [H]	95.8
isopropyl	CC(C)CCCCBr	CC(C)CC[CH]CBr + [H]	95.8
methyl	CCCCCBr	CCC[CH]CBr + [H]	95.9
hydroxymethyl	OCCCCCBr	OCCC[CH]CBr + [H]	95.9
tert-butyl	CC(C)(C)CCCCBr	CC(C)(C)CC[CH]CBr + [H]	95.9
ethyl	CCCCCCBr	CCCC[CH]CBr + [H]	95.9
amino	NCCCCBr	NCC[CH]CBr + [H]	96.0
methylthio	CSCCCCBr	CSCC[CH]CBr + [H]	96.0
H	CCCCBr	CC[CH]CBr + [H]	96.0
acetoxy	CC(=O)OCCCCBr	CC(=O)OCC[CH]CBr + [H]	96.0
vinyl	C=CCCCCBr	C=CCC[CH]CBr + [H]	96.1
aminomethyl	NCCCCCBr	NCCC[CH]CBr + [H]	96.1
formyl	O=CCCCCBr	O=CCC[CH]CBr + [H]	96.1
carbamoyl	NC(=O)CCCCBr	NC(=O)CC[CH]CBr + [H]	96.2
methoxy	COCCCCBr	COCC[CH]CBr + [H]	96.2
diazomethyl	[N-]=[N+]=CCCCCBr	[N-]=[N+]=CCC[CH]CBr + [H]	96.2
methoxycarbonyl	COC(=O)CCCCBr	COC(=O)CC[CH]CBr + [H]	96.3
mercapto	SCCCCBr	SCC[CH]CBr + [H]	96.3
dimethylamino	CN(C)CCCCBr	CN(C)CC[CH]CBr + [H]	96.3
nitroamino	O=[N+]([O-])NCCCCBr	O=[N+]([O-])NCC[CH]CBr + [H]	96.3
phenyl	BrCCCCc1ccccc1	BrC[CH]CCc1ccccc1 + [H]	96.4
trifluoromethyl	FC(F)(F)CCCCBr	FC(F)(F)CC[CH]CBr + [H]	96.5
fluoro	FCCCCBr	FCC[CH]CBr + [H]	96.6
chloro	ClCCCCBr	ClCC[CH]CBr + [H]	96.7
bromo	BrCCCCBr	BrC[CH]CCBr + [H]	96.7
nitrosooxy	O=NOCCCCBr	O=NOCC[CH]CBr + [H]	96.7
carboxy	O=C(O)CCCCBr	O=C(O)CC[CH]CBr + [H]	96.7
nitrooxy	O=[N+]([O-])OCCCCBr	O=[N+]([O-])OCC[CH]CBr + [H]	96.8
ethynyl	C#CCCCCBr	C#CCC[CH]CBr + [H]	96.8
cyano	N#CCCCCBr	N#CCC[CH]CBr + [H]	96.9
nitro	O=[N+]([O-])CCCCBr	O=[N+]([O-])CC[CH]CBr + [H]	97.0
methylsulfonyl	CS(=O)(=O)CCCCBr	CS(=O)(=O)CC[CH]CBr + [H]	97.6
sulfooxy	O=S(=O)(O)OCCCCBr	O=S(=O)(O)OCC[CH]CBr + [H]	98.3